Calculated bonds broken and formed (gas phase, 298.15 K, bond dissociation enthalpies in kcal/mol, from a machine-learned potential, ±0.6 kcal/mol):

CCc1cc2cccc(Cc3ccccc3)c2[nH]1 + [H][H] → Cc1cc2cccc(Cc3ccccc3)c2[nH]1 + C
Broken: C-C in CCc1cc2cccc(Cc3ccccc3)c2[nH]1 75.1, H-H in [H][H] 104.1
Formed: C-H in Cc1cc2cccc(Cc3ccccc3)c2[nH]1 87.0, C-H in C 104.7
ΔH = 179.2 - 191.7 = -12.5 kcal/mol

COC(=O)CC(=O)CS + CCl → CCC(=O)CS + COC(=O)Cl
Broken: C-C in COC(=O)CC(=O)CS 86.7, C-Cl in CCl 83.6
Formed: C-C in CCC(=O)CS 84.5, C-Cl in COC(=O)Cl 86.0
ΔH = 170.3 - 170.5 = -0.2 kcal/mol